A molecule relaxed and distorted, computed positions (Å). Atoms in the order of the SMILES, hydrogens last

Cc1ccc([C@H](C#N)CC(C)C)cc1

0.16 eV higher:
31
positions
C 0.43 -1.77 -4.71
C 0.13 -1.37 -3.30
C -0.84 -0.40 -3.02
C -1.15 -0.05 -1.71
C -0.48 -0.65 -0.64
C -0.73 -0.23 0.79
C -2.13 0.17 1.00
N -3.22 0.51 1.17
C 0.21 0.92 1.20
C 0.03 1.42 2.63
C 0.28 0.32 3.66
C 0.98 2.59 2.87
C 0.49 -1.61 -0.91
C 0.79 -1.96 -2.22
H 1.35 -2.34 -4.77
H 0.53 -0.89 -5.35
H -0.38 -2.38 -5.12
H -1.37 0.07 -3.83
H -1.91 0.69 -1.52
H -0.55 -1.09 1.44
H 0.06 1.74 0.50
H 1.23 0.56 1.06
H -0.99 1.78 2.74
H 1.28 -0.11 3.53
H 0.22 0.72 4.67
H -0.45 -0.49 3.58
H 0.78 3.48 2.09
H 0.85 2.99 3.88
H 2.02 2.27 2.76
H 1.01 -2.09 -0.10
H 1.54 -2.72 -2.42

Relaxed:
31
positions
C 0.43 -1.77 -4.71
C 0.13 -1.37 -3.30
C -0.84 -0.40 -3.02
C -1.15 -0.05 -1.71
C -0.48 -0.65 -0.64
C -0.73 -0.23 0.79
C -2.13 0.17 1.00
N -3.22 0.51 1.17
C 0.21 0.92 1.20
C 0.03 1.42 2.63
C 0.28 0.32 3.66
C 0.98 2.59 2.87
C 0.49 -1.61 -0.91
C 0.79 -1.96 -2.22
H 1.35 -2.34 -4.77
H 0.53 -0.89 -5.35
H -0.38 -2.38 -5.12
H -1.37 0.07 -3.83
H -1.91 0.69 -1.52
H -0.55 -1.09 1.44
H 0.06 1.74 0.50
H 1.23 0.56 1.06
H -0.99 1.78 2.74
H 1.28 -0.11 3.53
H 0.22 0.72 4.67
H -0.45 -0.49 3.58
H 0.80 3.40 2.16
H 0.85 2.99 3.88
H 2.02 2.27 2.76
H 1.01 -2.09 -0.10
H 1.54 -2.72 -2.42